## Acidities of COC(=O)c1nc(O)co1 (computed, isolated molecules, 298.15 K, machine-learned potential, ±0.5 kcal/mol)

ion formed,atom,deprotonation enthalpy (kcal/mol)
COC(=O)c1nc([O-])co1,O,341.2